## Calculated geometry and vibrations (gas phase, Å, at the energy minimum)

### CC(=O)[C@@H](O)Sc1nsc(O)n1, C5H6N2O3S2

Harmonic vibrations (cm^-1): 36, 53, 58, 100, 125, 174, 205, 258, 286, 296, 338, 412, 424, 439, 477, 519, 566, 601, 618, 643, 698, 724, 750, 825, 855, 959, 985, 1041, 1134, 1162, 1206, 1263, 1282, 1313, 1387, 1403, 1447, 1465, 1480, 1482, 1566, 1767, 3057, 3092, 3130, 3171, 3666, 3781
Zero-point energy: 315.3 kJ/mol
Entropy at 298.15 K (vibrations below 60 cm^-1 counted as 60): 465.3 J/(mol K)
Rotational constants (GHz): 1.707, 0.386, 0.354

18
CC(=O)[C@@H](O)Sc1nsc(O)n1
C -1.875 0.583 -1.205
C -0.868 1.682 -1.334
O -1.148 2.807 -1.691
C 0.593 1.385 -1.003
O 1.394 2.447 -1.378
S 0.734 1.139 0.821
C 0.707 -0.603 0.917
N 0.519 -1.390 -0.115
S 0.602 -2.960 0.432
C 0.871 -2.430 2.044
O 1.031 -3.290 3.042
N 0.902 -1.137 2.166
H -1.565 -0.271 -1.805
H -2.847 0.946 -1.525
H -1.923 0.244 -0.172
H 0.919 0.450 -1.456
H 0.780 3.170 -1.581
H 1.176 -2.773 3.844

### CC(=O)[C@@](OC#N)(c1cncc2nnsc12)n1ccnc1P(C)C, C14H13N6O2PS

Harmonic vibrations (cm^-1): 12, 21, 56, 61, 86, 94, 96, 119, 125, 134, 149, 166, 178, 191, 200, 210, 218, 219, 239, 273, 276, 278, 298, 328, 384, 420, 427, 449, 462, 477, 492, 523, 537, 540, 563, 603, 613, 624, 644, 667, 697, 706, 739, 741, 755, 759, 801, 847, 884, 886, 893, 898, 915, 928, 928, 949, 985, 986, 1009, 1037, 1066, 1113, 1114, 1126, 1144, 1168, 1172, 1225, 1258, 1289, 1307, 1315, 1322, 1330, 1332, 1382, 1397, 1418, 1428, 1460, 1462, 1464, 1472, 1474, 1481, 1483, 1488, 1555, 1583, 1614, 1783, 2302, 3037, 3041, 3049, 3129, 3130, 3134, 3141, 3148, 3173, 3190, 3193, 3262, 3292
Zero-point energy: 689.3 kJ/mol
Entropy at 298.15 K (vibrations below 60 cm^-1 counted as 60): 658.0 J/(mol K)
Rotational constants (GHz): 0.428, 0.160, 0.150

37
CC(=O)[C@@](OC#N)(c1cncc2nnsc12)n1ccnc1P(C)C
C -0.187 2.282 -1.630
C -0.729 1.232 -0.710
O -1.900 1.050 -0.487
C 0.305 0.447 0.156
O 1.630 0.563 -0.493
C 2.081 -0.467 -1.127
N 2.549 -1.361 -1.700
C 0.441 1.205 1.462
C -0.666 1.315 2.294
N -0.687 1.964 3.474
C 0.424 2.556 3.877
C 1.594 2.517 3.113
N 2.791 3.111 3.463
N 3.706 2.932 2.604
S 3.198 2.005 1.256
C 1.618 1.837 1.886
N -0.064 -0.907 0.349
C 0.125 -1.659 1.501
C -0.309 -2.910 1.192
N -0.742 -2.967 -0.114
C -0.584 -1.766 -0.612
P -0.870 -1.269 -2.348
C -0.280 -2.794 -3.162
C -2.684 -1.513 -2.420
H 0.489 2.942 -1.085
H -1.018 2.848 -2.037
H 0.378 1.813 -2.432
H -1.596 0.849 1.996
H 0.409 3.078 4.824
H 0.521 -1.235 2.404
H -0.334 -3.774 1.831
H 0.803 -2.849 -3.069
H -0.542 -2.740 -4.218
H -0.732 -3.675 -2.709
H -2.999 -1.455 -3.461
H -2.960 -2.483 -2.008
H -3.179 -0.722 -1.859

### CC(=O)[C@@](OC(F)(F)F)(B(O)O)[C@@]1(Cl)CCNC1, C8H12BClF3NO4

Harmonic vibrations (cm^-1): 44, 52, 66, 69, 87, 115, 119, 141, 155, 175, 201, 210, 215, 250, 259, 271, 333, 347, 368, 377, 396, 442, 500, 518, 540, 557, 604, 617, 622, 653, 680, 711, 722, 775, 798, 807, 830, 884, 902, 931, 951, 982, 1016, 1030, 1041, 1053, 1076, 1087, 1120, 1128, 1149, 1178, 1228, 1234, 1236, 1252, 1258, 1290, 1304, 1328, 1353, 1371, 1385, 1399, 1472, 1475, 1483, 1484, 1492, 1502, 1526, 1745, 3034, 3059, 3063, 3090, 3112, 3141, 3142, 3154, 3181, 3544, 3682, 3845
Zero-point energy: 580.3 kJ/mol
Entropy at 298.15 K (vibrations below 60 cm^-1 counted as 60): 569.2 J/(mol K)
Rotational constants (GHz): 0.549, 0.327, 0.316

30
CC(=O)[C@@](OC(F)(F)F)(B(O)O)[C@@]1(Cl)CCNC1
C 0.390 -2.468 -1.763
C 0.936 -1.192 -1.201
O 1.908 -0.641 -1.685
C 0.278 -0.548 0.027
O -0.731 -1.428 0.576
C -0.382 -2.455 1.367
F 0.938 -2.697 1.352
F -0.996 -3.561 0.953
F -0.742 -2.256 2.627
B 1.401 -0.094 1.113
O 2.676 0.158 0.761
O 0.985 0.066 2.392
C -0.507 0.692 -0.431
Cl -1.514 0.266 -1.888
C -1.451 1.273 0.620
C -1.629 2.746 0.184
N -0.615 3.029 -0.852
C 0.328 1.923 -0.813
H -0.695 -2.482 -1.736
H 0.752 -3.301 -1.158
H 0.761 -2.581 -2.777
H 2.803 0.029 -0.191
H 1.707 0.324 2.970
H -2.382 0.718 0.670
H -0.967 1.209 1.593
H -2.623 2.931 -0.218
H -1.484 3.409 1.035
H -1.067 3.020 -1.756
H 1.061 2.103 -0.021
H 0.861 1.808 -1.752

### CC(=O)[C@@](OC(F)(F)F)(B(O)O)[C@]1(Cl)CCNC1, C8H12BClF3NO4

Harmonic vibrations (cm^-1): 34, 48, 62, 73, 90, 98, 131, 152, 160, 176, 198, 220, 226, 249, 287, 299, 325, 351, 367, 386, 398, 459, 486, 503, 554, 564, 585, 602, 620, 625, 653, 671, 709, 727, 734, 866, 870, 878, 914, 929, 959, 971, 1000, 1013, 1030, 1052, 1066, 1080, 1098, 1106, 1137, 1168, 1190, 1231, 1241, 1254, 1269, 1299, 1318, 1336, 1357, 1363, 1381, 1396, 1465, 1472, 1477, 1484, 1488, 1491, 1510, 1763, 3049, 3058, 3060, 3071, 3127, 3138, 3139, 3160, 3173, 3518, 3782, 3849
Zero-point energy: 579.4 kJ/mol
Entropy at 298.15 K (vibrations below 60 cm^-1 counted as 60): 567.3 J/(mol K)
Rotational constants (GHz): 0.554, 0.348, 0.314

30
CC(=O)[C@@](OC(F)(F)F)(B(O)O)[C@]1(Cl)CCNC1
C 1.559 0.753 -2.132
C 0.471 -0.030 -1.461
O 0.042 -1.063 -1.924
C -0.137 0.536 -0.157
O 0.837 1.471 0.385
C 0.571 2.778 0.506
F 0.734 3.449 -0.639
F 1.412 3.285 1.390
F -0.678 3.025 0.916
B -1.566 1.185 -0.596
O -2.721 1.040 0.085
O -1.554 1.820 -1.793
C -0.251 -0.583 0.896
Cl -0.875 0.170 2.429
C 1.089 -1.270 1.214
C 0.694 -2.739 1.390
N -0.381 -2.965 0.425
C -1.203 -1.769 0.519
H 2.423 0.842 -1.474
H 1.829 0.245 -3.052
H 1.209 1.762 -2.343
H -2.602 0.696 0.977
H -2.413 2.182 -2.023
H 1.582 -0.820 2.071
H 1.756 -1.179 0.354
H 0.302 -2.907 2.395
H 1.519 -3.427 1.225
H 0.016 -2.997 -0.507
H -1.743 -1.598 -0.405
H -1.920 -1.893 1.329

### CC(=O)[C@@H](OC(F)(F)F)[C@@H](C)c1cnc(C(F)(F)F)nc1/C=N\O, C12H11F6N3O3

Harmonic vibrations (cm^-1): 9, 18, 21, 29, 43, 58, 70, 72, 109, 121, 133, 137, 140, 154, 162, 200, 227, 241, 252, 268, 299, 323, 349, 378, 397, 422, 442, 452, 474, 490, 498, 516, 527, 558, 576, 578, 616, 634, 665, 674, 686, 689, 742, 769, 820, 829, 867, 874, 896, 915, 928, 962, 980, 1010, 1021, 1057, 1088, 1109, 1141, 1166, 1189, 1199, 1203, 1223, 1251, 1258, 1268, 1279, 1308, 1316, 1322, 1337, 1355, 1375, 1377, 1394, 1403, 1424, 1441, 1470, 1482, 1493, 1504, 1510, 1603, 1622, 1701, 1781, 3051, 3054, 3085, 3103, 3123, 3133, 3145, 3170, 3173, 3198, 3833
Zero-point energy: 628.3 kJ/mol
Entropy at 298.15 K (vibrations below 60 cm^-1 counted as 60): 674.0 J/(mol K)
Rotational constants (GHz): 0.354, 0.153, 0.133

35
CC(=O)[C@@H](OC(F)(F)F)[C@@H](C)c1cnc(C(F)(F)F)nc1/C=N\O
C -1.735 3.071 1.488
C -0.398 2.960 0.814
O 0.199 3.905 0.356
C 0.205 1.567 0.658
O -0.202 0.708 1.742
C 0.620 0.697 2.804
F 0.817 1.923 3.303
F 1.824 0.204 2.508
F 0.076 -0.056 3.739
C -0.293 0.883 -0.621
C -0.019 1.717 -1.870
C 0.331 -0.487 -0.711
C 1.685 -0.644 -0.987
N 2.299 -1.828 -1.020
C 1.526 -2.868 -0.746
C 2.167 -4.246 -0.766
F 1.888 -4.912 0.354
F 3.483 -4.181 -0.890
F 1.691 -4.960 -1.791
N 0.231 -2.862 -0.463
C -0.370 -1.670 -0.465
C -1.817 -1.726 -0.139
N -2.788 -1.332 -0.868
O -2.342 -0.756 -2.062
H -2.150 4.055 1.299
H -1.611 2.927 2.561
H -2.413 2.291 1.140
H 1.291 1.666 0.642
H -1.370 0.759 -0.514
H 1.039 1.956 -1.971
H -0.336 1.157 -2.747
H -0.563 2.658 -1.843
H 2.312 0.216 -1.189
H -2.108 -2.217 0.780
H -3.166 -0.577 -2.522